Computed reaction enthalpies from bond strengths (isolated molecules, 298.15 K, bond dissociation enthalpies in kcal/mol, ±0.5 kcal/mol)

CS(=O)(=O)CC=CO + hydrogen peroxide, OO → OC=CCO + CS(=O)(=O)O: ΔH -59.8 kcal/mol
  broken: C-S in CS(=O)(=O)CC=CO 60.6, O-O in hydrogen peroxide, OO 50.1
  formed: C-O in OC=CCO 80.1, S-O in CS(=O)(=O)O 90.4

CS(=O)(=O)CC=CS + hydrogen fluoride, F → CS(=O)(=O)CF + C=CS: ΔH 21.3 kcal/mol
  broken: C-C in CS(=O)(=O)CC=CS 105.4, F-H in hydrogen fluoride, F 136.3
  formed: C-F in CS(=O)(=O)CF 109.1, C-H in C=CS 111.3